## Vibrations of COC(COC(C)=O)(OC)C1CC1, C9H16O4, calculated (gas phase, harmonic)

Frequencies (harmonic, cm-1): 36, 46, 61, 84, 109, 120, 152, 173, 186, 195, 210, 235, 283, 307, 347, 360, 399, 443, 505, 566, 599, 654, 662, 726, 793, 834, 861, 898, 943, 975, 999, 1034, 1055, 1061, 1072, 1086, 1093, 1117, 1138, 1141, 1182, 1188, 1196, 1210, 1224, 1230, 1239, 1250, 1289, 1332, 1393, 1415, 1428, 1463, 1473, 1479, 1480, 1487, 1493, 1501, 1509, 1517, 1521, 1535, 1800, 3034, 3047, 3065, 3099, 3104, 3126, 3140, 3143, 3150, 3151, 3156, 3163, 3166, 3182, 3242, 3255
Zero-point energy: 650 kJ/mol
Entropy at 298.15 K (vibrations below 60 cm^-1 counted as 60): 507.9 J/(mol K)
Rotational constants (GHz): 1.230, 0.604, 0.499